Calculated electron affinities of radicals (gas phase, 298.15 K, ±2 kJ/mol)

radical: anion; electron affinity (kJ/mol)
CC(=O)[C]1CCCO1: CC(=O)[C-]1CCCO1; 100.3
c1ncnc(COC23CCC[N]CCC2NCC3)n1: c1ncnc(COC23CCC[N-]CCC2NCC3)n1; 110.5
[CH2]C(=O)NCC(C)CC(=O)OC: [CH2-]C(=O)NCC(C)CC(=O)OC; 165.1
[NH]c1nc(Br)c[nH]1: [NH-]c1nc(Br)c[nH]1; 179.2
[CH2]C(=O)C1CCCO1: [CH2-]C(=O)C1CCCO1; 187.7
NS(=O)(=O)[C]1CCOC1: NS(=O)(=O)[C-]1CCOC1; 199.0
CN(C)c1nc([S])co1: CN(C)c1nc([S-])co1; 199.8
NC1=NC(Br)=C[N]1: Nc1nc(Br)c[n-]1; 217.6
COC(=O)[CH]C(C)CNC(C)=O: COC(=O)[CH-]C(C)CNC(C)=O; 224.6
[CH2]C(=O)Oc1nc(C=C)cc(NC(C)=O)n1: C=Cc1cc(NC(C)=O)nc(OC([CH2-])=O)n1; 236.3
[CH2]C(=O)Nc1cc(C=C)nc(OC(C)=O)n1: C=Cc1cc(NC([CH2-])=O)nc(OC(C)=O)n1; 242.9
COC(=O)CC(C)C[N]C(C)=O: COC(=O)CC(C)C[N-]C(C)=O; 270.6
C=Cc1cc(C(=O)OC)c(C([NH])=O)o1: C=Cc1cc(C(=O)OC)c(C([NH-])=O)o1; 311.2
[NH]S(=O)(=O)C1CCOC1: [NH-]S(=O)(=O)C1CCOC1; 330.2
C=Cc1cc([N]C(C)=O)nc(OC(C)=O)n1: C=Cc1cc([N-]C(C)=O)nc(OC(C)=O)n1; 354.5